# Enthalpies of homolysis, calculated (isolated molecules, 298.15 K, machine-learned potential, ±1.8 kJ/mol)

## CC(=O)NC=CCl

| bond | radicals formed | enthalpy of homolysis (kJ/mol) |
| --- | --- | --- |
| C-N | C[C]=O (acetyl radical) + [NH]C=CCl | 346.0 |
| C-C | [CH3] (methyl radical) + O=[C]NC=CCl | 376.8 |
| N-H | CC(=O)[N]C=CCl + [H] (hydrogen atom) | 399.6 |
| C-Cl | [CH]=CNC(C)=O + [Cl] (chlorine atom) | 408.9 |
| C-H | [CH2]C(=O)NC=CCl + [H] (hydrogen atom) | 409.6 |
| C-H | CC(=O)N[C]=CCl + [H] (hydrogen atom) | 464.7 |
| C-N | CC([NH])=O + [CH]=CCl | 471.2 |
| C-H | CC(=O)NC=[C]Cl + [H] (hydrogen atom) | 473.3 |

## CSCCC(C)F

| bond | radicals formed | enthalpy of homolysis (kJ/mol) |
| --- | --- | --- |
| C-S | C[S] + [CH2]CC(C)F | 305.6 |
| C-S | [CH3] (methyl radical) + CC(F)CC[S] | 305.9 |
| C-C | [CH2]SC + [CH2]C(C)F | 348.0 |
| C-C | [CH2]CSC + C[CH]F | 378.7 |
| C-C | CSCC[CH]F + [CH3] (methyl radical) | 388.6 |
| C-H | CS[CH]CC(C)F + [H] (hydrogen atom) | 388.6 |
| C-H | [CH2]SCCC(C)F + [H] (hydrogen atom) | 389.8 |
| C-H | CSCC[C](C)F + [H] (hydrogen atom) | 412.9 |
| C-H | CSC[CH]C(C)F + [H] (hydrogen atom) | 414.9 |
| C-H | [CH2]C(F)CCSC + [H] (hydrogen atom) | 431.5 |
| C-F | C[CH]CCSC + [F] (fluorine atom) | 483.5 |